# Computed vibrations of N#Cc1cccnc1C=[N+]=[N-], C7H4N4 (isolated molecules, harmonic)

Harmonic vibrations (cm^-1): 88, 107, 123, 150, 223, 329, 389, 430, 469, 494, 523, 539, 581, 590, 644, 775, 792, 806, 888, 978, 996, 1079, 1102, 1166, 1193, 1247, 1266, 1316, 1406, 1484, 1489, 1602, 1631, 2155, 2274, 3181, 3206, 3226, 3259
Zero-point energy: 63.2 kcal/mol
Entropy at 298.15 K (vibrations below 60 cm^-1 counted as 60): 393.5 J/(mol K)
Rotational constants (GHz): 1.543, 1.047, 0.624